## Enthalpies of isomers, computed (isolated molecules, 298.15 K)

### C5H2ClF3N2 (±0.5 kcal/mol)

isomer: enthalpy above the lowest of these (kcal/mol)
FC(F)(F)c1cnc(Cl)nc1: 0.1
FC(F)(F)c1nnccc1Cl: 26.3
FC(F)(F)c1ncc(Cl)cn1: 3.1
FC(F)(F)c1cnc(Cl)cn1: 3.8
FC(F)(F)c1ccnc(Cl)n1: 0.0
FC(F)(F)c1nccc(Cl)n1: 0.2

### C11H22O2Si (±0.2 kcal/mol)

C[Si](C)(C)[C@H]1CC[C@@H](CC(=O)O)CC1: 1.7
C[Si](C)(C)[C@H]1CC[C@H](CC(=O)O)CC1: 0.0

### C6H14N4O3S (±0.6 kcal/mol)

CS[C@@H]1NCN[C@@H]1/C(=N\O)[C@H](O)NO: 49.8
NN[C@@]1(C=O)CC[C@@H](S(N)(=O)=O)NC1: 0.0

### C6H10FNO2 (±0.2 kcal/mol)

CCCC(=O)O/N=C\CF: 0.0
CCCC(=O)O/N=C/CF: 0.3

### C5H9ClO2 (±0.4 kcal/mol)

OCCCO/C=C\Cl: 0.0
COC/C=C/OCCl: 9.0

### C14H21ClN4O4S (±0.3 kcal/mol)

NS(=O)(=O)[C@@H]1CC[C@H]2N(COc3cncnc3CCO)CC[C@]12Cl: 2.3
NS(=O)(=O)[C@@H]1CC[C@@H]2N(COc3cncnc3CCO)CC[C@@]21Cl: 0.0
NS(=O)(=O)[C@@H]1CC[C@H]2N(COc3cncnc3CCO)CC[C@@]12Cl: 0.3
NS(=O)(=O)[C@@H]1CC[C@@H]2N(COc3cncnc3CCO)CC[C@]21Cl: 11.6